Vibrations (calculated, gas phase, harmonic)

C=C(/C=C/c1ccc(OC)cc1)C(C)(C)C, C15H20O:

Frequencies (harmonic, cm-1): 19, 38, 51, 79, 93, 109, 176, 202, 208, 223, 265, 269, 277, 285, 325, 332, 365, 376, 388, 419, 423, 444, 494, 512, 536, 577, 638, 650, 722, 724, 737, 793, 820, 837, 862, 875, 896, 918, 946, 948, 956, 961, 975, 984, 1001, 1029, 1049, 1051, 1083, 1129, 1180, 1183, 1196, 1214, 1235, 1245, 1252, 1279, 1299, 1325, 1336, 1344, 1374, 1398, 1400, 1425, 1446, 1454, 1480, 1487, 1491, 1496, 1506, 1509, 1512, 1518, 1528, 1553, 1622, 1657, 1660, 1686, 3022, 3028, 3030, 3034, 3090, 3103, 3104, 3110, 3111, 3114, 3117, 3143, 3157, 3159, 3159, 3172, 3187, 3206, 3219, 3248
Zero-point energy: 195.7 kcal/mol
Entropy at 298.15 K (vibrations below 60 cm^-1 counted as 60): 540.8 J/(mol K)
Rotational constants (GHz): 1.687, 0.177, 0.170

C=C(/C=C/c1ccc(OC)cc1)C(C)=O, C13H14O2:

Frequencies (harmonic, cm-1): 20, 40, 50, 76, 100, 109, 164, 178, 207, 217, 265, 285, 343, 355, 402, 425, 438, 449, 503, 524, 577, 589, 640, 649, 708, 732, 750, 807, 818, 838, 876, 876, 938, 947, 966, 978, 994, 1005, 1028, 1050, 1082, 1130, 1140, 1183, 1196, 1214, 1237, 1274, 1296, 1325, 1339, 1344, 1380, 1405, 1442, 1456, 1480, 1482, 1490, 1507, 1518, 1554, 1622, 1651, 1660, 1685, 1739, 3022, 3052, 3091, 3125, 3136, 3160, 3161, 3166, 3172, 3188, 3197, 3208, 3220, 3253
Zero-point energy: 148.5 kcal/mol
Entropy at 298.15 K (vibrations below 60 cm^-1 counted as 60): 512.7 J/(mol K)
Rotational constants (GHz): 2.259, 0.197, 0.184

C=C(/C=C/c1ccc(OC)cc1)C1CCC1, C15H18O:

Frequencies (harmonic, cm-1): 20, 39, 61, 73, 102, 142, 150, 157, 198, 229, 250, 270, 313, 343, 382, 423, 430, 472, 518, 522, 594, 606, 618, 650, 705, 737, 759, 780, 796, 819, 838, 869, 876, 903, 910, 942, 947, 950, 963, 975, 989, 999, 1028, 1055, 1065, 1083, 1130, 1136, 1183, 1196, 1202, 1214, 1235, 1248, 1258, 1264, 1272, 1275, 1286, 1300, 1303, 1332, 1343, 1357, 1408, 1448, 1457, 1480, 1482, 1491, 1506, 1517, 1518, 1553, 1621, 1650, 1661, 1682, 3021, 3033, 3061, 3065, 3068, 3089, 3116, 3122, 3135, 3148, 3151, 3159, 3164, 3173, 3189, 3206, 3220, 3243
Zero-point energy: 182.9 kcal/mol
Entropy at 298.15 K (vibrations below 60 cm^-1 counted as 60): 520.4 J/(mol K)
Rotational constants (GHz): 1.586, 0.184, 0.167